Geometry, calculated (isolated molecules, Å, at the energy minimum)

OCSc1ncco1, C4H5NO2S:

Rotational constants (GHz): 3.766, 1.328, 1.018

13
OCSc1ncco1 C4H5NO2S
O -0.7204 1.3414 2.0124
H 1.9539 -2.0942 -2.0882
H 2.5459 0.5092 -1.2931
O 0.2556 -1.7686 -0.9175
S -1.6299 -0.8428 0.6804
C 1.7061 -0.1197 -1.0637
C 1.4521 -1.3778 -1.4683
H -1.7650 1.4939 0.2381
H 0.0872 1.3260 1.4799
H -2.6817 1.0011 1.6875
C -0.1427 -0.7007 -0.1981
N 0.6713 0.3099 -0.2344
C -1.7324 0.9221 1.1651

OCc1[nH]ncc1/N=C\c1cccc2nnccc12, C13H11N5O:

Rotational constants (GHz): 0.670, 0.275, 0.251

30
OCc1[nH]ncc1/N=C\c1cccc2nnccc12 C13H11N5O
C 0.8351 0.2034 2.7612
N 0.2075 -0.5086 3.7437
H -1.4775 -0.4591 -4.3603
C -1.7028 -0.5143 2.4633
C 0.9291 1.3323 0.5915
H 2.6395 0.2388 3.9236
H -2.6734 -1.4912 -3.5778
N 0.4451 -2.5453 -1.3207
H -2.7287 -0.8496 2.4340
H -2.0349 1.0731 -2.6443
H 3.8952 1.5716 2.2319
C -0.9189 -1.1284 -2.4240
H 2.7803 2.2709 0.1378
C 2.8664 1.2891 2.0618
C 0.7190 -1.3100 -0.9321
C 0.1961 0.5865 1.5624
N -0.2038 1.0303 -1.5998
C -0.1145 -0.3660 -1.5928
O -2.6895 0.4244 -2.9335
C -1.9594 -0.6862 -3.4037
H 0.2004 2.8379 -0.8267
N -0.5586 -2.4071 -2.2129
N -1.0336 -0.8610 3.5960
C -1.1477 0.1957 1.4324
H -1.7249 0.4387 0.5513
C 2.1867 0.5572 2.9959
H 1.5062 -1.1450 -0.2178
C 0.2844 1.7650 -0.6728
C 2.2279 1.6874 0.8628
H -0.9510 -3.2305 -2.6306